Conformers, calculated (gas phase, atoms numbered as in the SMILES, hydrogens last, ±0.4 kJ/mol)

CO/C(CC(=O)O)=N\CC(F)F

conformer,shape,relative energy (kJ/mol)
1,C1-O2-C3-C4 -1°; O2-C3-C4-C5 177°; C3-C4-C5-O6 -174°; C4-C5-O7-H18 -4°; C3-N8-C9-C10 178°; hydrogen bond O7-H···N8 1.70 Å,0.0
2,C1-O2-C3-C4 3°; O2-C3-C4-C5 173°; C3-C4-C5-O6 -175°; C4-C5-O7-H18 -2°; C3-N8-C9-C10 103°; hydrogen bond O7-H···N8 1.69 Å,0.9
3,C1-O2-C3-C4 1°; O2-C3-C4-C5 -78°; C3-C4-C5-O6 11°; C4-C5-O7-H18 -180°; C3-N8-C9-C10 -175°,6.2
4,C1-O2-C3-C4 -1°; O2-C3-C4-C5 79°; C3-C4-C5-O6 -14°; C4-C5-O7-H18 -180°; C3-N8-C9-C10 -173°,7.4

CC#CCSC(=O)CC#N

conformer,shape,relative energy (kJ/mol)
1,C3-C4-S5-C6 180°; C4-S5-C6-O7 0°; S5-C6-C8-C9 -179°,0.0
2,C3-C4-S5-C6 -80°; C4-S5-C6-O7 -6°; S5-C6-C8-C9 151°,0.2
3,C3-C4-S5-C6 -179°; C4-S5-C6-O7 -2°; S5-C6-C8-C9 -95°,0.3
4,C3-C4-S5-C6 79°; C4-S5-C6-O7 5°; S5-C6-C8-C9 89°,1.0
5,C3-C4-S5-C6 -84°; C4-S5-C6-O7 -1°; S5-C6-C8-C9 85°,1.3

17
CC#CCSC(=O)CC#N conformer 1, 0.0 kJ/mol
C 1.311 -0.511 -4.227
C 0.657 -0.543 -2.923
C 0.109 -0.579 -1.850
C -0.538 -0.611 -0.548
S 0.367 0.487 0.585
C -0.639 0.232 2.014
O -1.595 -0.497 2.040
C -0.155 1.045 3.211
C -0.971 0.818 4.398
N -1.602 0.653 5.351
H 1.396 -1.515 -4.636
H 2.312 -0.091 -4.142
H 0.744 0.098 -4.927
H -0.536 -1.611 -0.121
H -1.567 -0.264 -0.600
H -0.174 2.104 2.951
H 0.882 0.783 3.423

17
CC#CCSC(=O)CC#N conformer 2, 0.2 kJ/mol
C -0.386 2.120 3.002
C -0.872 1.548 1.751
C -1.268 1.084 0.711
C -1.725 0.517 -0.547
S -1.199 -1.206 -0.772
C 0.455 -0.901 -1.317
O 0.909 0.188 -1.541
C 1.263 -2.190 -1.433
C 2.296 -2.099 -2.459
N 3.108 -2.046 -3.278
H -0.954 1.738 3.848
H 0.663 1.872 3.152
H -0.481 3.204 2.988
H -2.812 0.495 -0.604
H -1.336 1.077 -1.395
H 0.608 -3.036 -1.641
H 1.731 -2.365 -0.464

17
CC#CCSC(=O)CC#N conformer 3, 0.3 kJ/mol
C -2.419 -3.606 -0.348
C -1.703 -2.353 -0.562
C -1.119 -1.315 -0.748
C -0.407 -0.064 -0.954
S 0.715 0.216 0.449
C 1.381 1.754 -0.077
O 1.099 2.301 -1.112
C 2.370 2.358 0.922
C 1.689 3.307 1.799
N 1.139 4.049 2.494
H -2.097 -4.361 -1.063
H -3.491 -3.459 -0.464
H -2.233 -3.985 0.655
H 0.191 -0.084 -1.862
H -1.087 0.783 -1.011
H 3.138 2.879 0.354
H 2.834 1.582 1.529

17
CC#CCSC(=O)CC#N conformer 4, 1.0 kJ/mol
C 1.378 -2.791 -1.557
C 0.699 -2.175 -0.423
C 0.133 -1.659 0.508
C -0.538 -1.001 1.616
S -0.046 0.738 1.792
C -1.037 1.421 0.505
O -1.841 0.805 -0.141
C -0.772 2.910 0.277
C 0.295 3.094 -0.703
N 1.144 3.233 -1.474
H 1.161 -2.243 -2.472
H 2.456 -2.791 -1.406
H 1.051 -3.820 -1.688
H -0.290 -1.466 2.569
H -1.619 -1.013 1.486
H -0.485 3.398 1.209
H -1.691 3.358 -0.098

CN(C)[C@@H]1CCC[C@@H](F)C1

conformer,shape,relative energy (kJ/mol)
1,C1-N2-C4-C5 -58°; N2 on C4 axial; F9 on C8 equatorial,0.0
2,C1-N2-C4-C5 -74°; N2 on C4 equatorial; F9 on C8 axial,0.8
3,C1-N2-C4-C5 75°; N2 on C4 axial; F9 on C8 equatorial,19.3
4,C1-N2-C4-C5 -59°,22.3
5,C1-N2-C4-C5 -157°,23.8